**Electron affinities of radicals, computed (isolated molecules, 298.15 K, machine-learned potential, ±0.5 kcal/mol)**

radical: anion; electron affinity (kcal/mol)
N#C[C](N)CC(F)F: N#C[C-](N)CC(F)F; 30.6
CC[CH]C(=O)NCCc1ccccc1: CC[CH-]C(=O)NCCc1ccccc1; 36.1
N#CC([NH])CC(F)F: N#CC([NH-])CC(F)F; 48.7
[CH2]C(=O)Oc1cc(CF)[nH]n1: [CH2-]C(=O)Oc1cc(CF)[nH]n1; 50.5
CCCC(=O)[N]CCc1ccccc1: CCCC(=O)[N-]CCc1ccccc1; 65.5
CC(=O)OC1=N[N]C(CF)=C1: CC(=O)Oc1cc(CF)[n-]n1; 78.0